Isomers of C12H13F3N2O2S (computed, gas phase, 298.15 K, machine-learned potential, ±0.04 eV)

isomer: relative enthalpy (eV)
C=Cc1c(OC(C)=O)cnc(C(F)(F)F)c1CNCS: 0.000
CC(C)c1ccc([C@H](O)n2cc(OC(F)(F)F)cn2)s1: 0.103
C=C([C@H]1CC[C@@H]1NS(=O)(=O)c1ccccn1)C(F)(F)F: 0.812
O=[N+]([O-])[C@]1(CNc2cccc(C(F)(F)F)c2)CCSC1: 1.622